# Isomers (calculated, isolated molecules, 298.15 K)

## C10H13F2OP (±0.03 eV)

isomer,enthalpy above the lowest of these (eV)
C[P@](CF)c1ccccc1C[C@@H](O)F,0.000
C[P@](CC(F)F)c1cccc(CO)c1,0.017

## C6H11FS (±0.008 eV)

isomer,enthalpy above the lowest of these (eV)
CS[C@H]1CCC[C@@H]1F,0.000
CS[C@H]1CCC[C@H]1F,0.072

## C7H14N2O4S (±0.01 eV)

isomer,enthalpy above the lowest of these (eV)
CO/C(CS(C)(=O)=O)=N/CNC(C)=O,0.000
CO/C(CS(C)(=O)=O)=N\CNC(C)=O,0.178

## C7H8F3N (±0.009 eV)

isomer,enthalpy above the lowest of these (eV)
N#C[C@H]1CC[C@H](C(F)(F)F)C1,0.000
N#C[C@H]1CC[C@@H](C(F)(F)F)C1,0.063

## C9H15ClO2 (±0.01 eV)

isomer,enthalpy above the lowest of these (eV)
COC(=O)[C@@H]1CC[C@@H](CCl)CC1,0.000
COC(=O)[C@@H]1CC[C@H](CCl)CC1,0.022

## C6H6N2O4 (±0.01 eV)

isomer,enthalpy above the lowest of these (eV)
C#CCCC(=O)O/N=C/[N+](=O)[O-],0.000
C#CCCC(=O)O/N=C\[N+](=O)[O-],0.063

## C8H10F2O2 (±0.01 eV)

isomer,enthalpy above the lowest of these (eV)
O=C(O)[C@H]1CCC=C[C@@H]1C(F)F,0.000
O=C(O)[C@H]1CCC=C[C@H]1C(F)F,0.043

## C17H21BrN2S (±0.013 eV)

isomer,enthalpy above the lowest of these (eV)
C#Cc1ccc(Br)c(/N=C/[C@H]2CCCS[C@H](C(C)C)C2)n1,0.000
C#Cc1ccc(Br)c(/N=C\[C@H]2CCCS[C@@H](C(C)C)C2)n1,0.042
C#Cc1ccc(Br)c(/N=C/[C@H]2CCCS[C@@H](C(C)C)C2)n1,0.052
C#Cc1ccc(Br)c(/N=C\[C@H]2CCCS[C@H](C(C)C)C2)n1,0.128